## Reaction thermochemistry (calculated, gas phase, 298.15 K, ±0.6 kcal/mol)

reaction: type, reaction enthalpy (kcal/mol)
N#CCC=CC(=O)CF + O = N#CCC(O)CC(=O)CF: addition of water to the C=C bond, -13.4
N#CCC=CC(=O)CF + C#N = N#CCC=CC(O)(C#N)CF: addition of hydrogen cyanide to the carbonyl group, -9.9
N#CCC=CC(=O)CN + NO = N#CCC=CC(CN)=NO + O: oxime formation, -10.2
N#CCC=CC(=O)CN + [H][H] = N#CCC=CC(O)CN: hydrogenation of the C=O bond, -14.5
NCC(=O)C=CCBr + Br = NCC(=O)CC(Br)CBr: addition of hydrogen bromide to the C=C bond, -16.4
NCC(=O)C=CCBr + BrBr = NCC(=O)C(Br)C(Br)CBr: addition of bromine to the C=C bond, -25.4
NCC(=O)C=CCC=O + [H][H] = NCC(=O)CCCC=O: hydrogenation of the C=C bond, -29.6
NCC(=O)C=CCC=O + Br = NCC(=O)CC(Br)CC=O: addition of hydrogen bromide to the C=C bond, -15.5